A molecule relaxed and distorted: computed positions (Å); atoms in the order of the SMILES, hydrogens last

CC(=O)ONCCF:

197.3 kJ/mol higher:
16
positions
C 0.892 1.345 2.526
C 0.350 0.389 1.573
O -0.582 -0.446 1.792
O 1.087 0.185 0.547
N 0.530 -0.802 -0.379
C -0.320 -0.175 -1.443
C -0.764 -1.175 -2.425
F -1.685 -1.939 -1.772
H 1.972 1.486 2.438
H 0.457 2.483 2.214
H 0.574 1.347 3.503
H -0.152 -1.436 0.029
H -1.172 0.423 -0.892
H 0.339 0.537 -1.951
H 0.161 -1.678 -2.771
H -1.199 -0.738 -3.137

Relaxed:
16
positions
C 0.802 1.448 2.496
C 0.283 0.342 1.631
O -0.646 -0.381 1.880
O 1.012 0.251 0.494
N 0.561 -0.776 -0.410
C -0.279 -0.114 -1.403
C -0.770 -1.152 -2.375
F -1.599 -2.049 -1.715
H 1.889 1.443 2.509
H 0.473 2.400 2.085
H 0.405 1.331 3.498
H -0.049 -1.352 0.169
H -1.128 0.407 -0.950
H 0.333 0.609 -1.941
H 0.061 -1.717 -2.793
H -1.346 -0.688 -3.174